Reaction enthalpies from bond strengths, computed (isolated molecules, 298.15 K, bond dissociation enthalpies in kJ/mol, ±2 kJ/mol)

C=C(O)Cc1ccc(OC)cc1 + hydrogen peroxide, OO -> COc1ccc(O)cc1 + C=C(O)CO: ΔH -213.3 kJ/mol
  broken: C-C in C=C(O)Cc1ccc(OC)cc1 383.7, O-O in hydrogen peroxide, OO 209.5
  formed: C-O in COc1ccc(O)cc1 463.5, C-O in C=C(O)CO 343.0

C=CCCC(=C)O + methane, C -> methanol, CO + C=CCCC=C: ΔH 61.7 kJ/mol
  broken: O-C in C=CCCC(=C)O 458.0, C-H in methane, C 438.0
  formed: O-C in methanol, CO 384.1, C-H in C=CCCC=C 450.2

CC(=O)C=C(O)CC(C)C + methane, C -> isobutane, CC(C)C + CC(=O)C=C(C)O: ΔH 11.3 kJ/mol
  broken: C-C in CC(=O)C=C(O)CC(C)C 323.9, C-H in methane, C 438.0
  formed: C-C in isobutane, CC(C)C 369.2, C-H in CC(=O)C=C(C)O 381.4